Effects of one substituent, computed (isolated molecules, 298.15 K, machine-learned potential, ±2 kJ/mol)

Bond dissociation enthalpy:

{"substituent": "mercapto", "molecule": "CC(=O)OCC#CCS", "product": "[CH2]OC(C)=O + [C]#CCS", "bond_dissociation_enthalpy_kj_per_mol": 508}
{"substituent": "isopropyl", "molecule": "CC(=O)OCC#CCC(C)C", "product": "[CH2]OC(C)=O + [C]#CCC(C)C", "bond_dissociation_enthalpy_kj_per_mol": 506}
{"substituent": "carboxy", "molecule": "CC(=O)OCC#CCC(=O)O", "product": "[CH2]OC(C)=O + [C]#CCC(=O)O", "bond_dissociation_enthalpy_kj_per_mol": 512}
{"substituent": "acetyl", "molecule": "CC(=O)CC#CCOC(C)=O", "product": "[C]#CCC(C)=O + [CH2]OC(C)=O", "bond_dissociation_enthalpy_kj_per_mol": 513}
{"substituent": "chloro", "molecule": "CC(=O)OCC#CCCl", "product": "[CH2]OC(C)=O + [C]#CCCl", "bond_dissociation_enthalpy_kj_per_mol": 510}
{"substituent": "methylthio", "molecule": "CSCC#CCOC(C)=O", "product": "[C]#CCSC + [CH2]OC(C)=O", "bond_dissociation_enthalpy_kj_per_mol": 511}
{"substituent": "carbamoyl", "molecule": "CC(=O)OCC#CCC(N)=O", "product": "[CH2]OC(C)=O + [C]#CCC(N)=O", "bond_dissociation_enthalpy_kj_per_mol": 519}
{"substituent": "methylsulfonyl", "molecule": "CC(=O)OCC#CCS(C)(=O)=O", "product": "[CH2]OC(C)=O + [C]#CCS(C)(=O)=O", "bond_dissociation_enthalpy_kj_per_mol": 521}
{"substituent": "methoxycarbonyl", "molecule": "COC(=O)CC#CCOC(C)=O", "product": "[C]#CCC(=O)OC + [CH2]OC(C)=O", "bond_dissociation_enthalpy_kj_per_mol": 509}
{"substituent": "acetoxy", "molecule": "CC(=O)OCC#CCOC(C)=O", "product": "[CH2]OC(C)=O + [C]#CCOC(C)=O", "bond_dissociation_enthalpy_kj_per_mol": 509}
{"substituent": "H", "molecule": "CC#CCOC(C)=O", "product": "[C]#CC + [CH2]OC(C)=O", "bond_dissociation_enthalpy_kj_per_mol": 506}
{"substituent": "aminomethyl", "molecule": "CC(=O)OCC#CCCN", "product": "[CH2]OC(C)=O + [C]#CCCN", "bond_dissociation_enthalpy_kj_per_mol": 508}

Deprotonation enthalpy:

{"substituent": "phenyl", "molecule": "O=C(OCF)C(O)c1ccccc1", "product": "O=C(OCF)C([O-])c1ccccc1", "deprotonation_enthalpy_kj_per_mol": 1495}
{"substituent": "tert-butyl", "molecule": "CC(C)(C)C(O)C(=O)OCF", "product": "CC(C)(C)C([O-])C(=O)OCF", "deprotonation_enthalpy_kj_per_mol": 1500}
{"substituent": "methoxycarbonyl", "molecule": "COC(=O)C(O)C(=O)OCF", "product": "COC(=O)C([O-])C(=O)OCF", "deprotonation_enthalpy_kj_per_mol": 1494}
{"substituent": "ethynyl", "molecule": "C#CC(O)C(=O)OCF", "product": "C#CC([O-])C(=O)OCF", "deprotonation_enthalpy_kj_per_mol": 1486}
{"substituent": "methylsulfonyl", "molecule": "CS(=O)(=O)C(O)C(=O)OCF", "product": "CS(=O)(=O)C([O-])C(=O)OCF", "deprotonation_enthalpy_kj_per_mol": 1418}
{"substituent": "aminomethyl", "molecule": "NCC(O)C(=O)OCF", "product": "NCC([O-])C(=O)OCF", "deprotonation_enthalpy_kj_per_mol": 1509}
{"substituent": "H", "molecule": "O=C(CO)OCF", "product": "O=C(C[O-])OCF", "deprotonation_enthalpy_kj_per_mol": 1514}
{"substituent": "isopropyl", "molecule": "CC(C)C(O)C(=O)OCF", "product": "CC(C)C([O-])C(=O)OCF", "deprotonation_enthalpy_kj_per_mol": 1524}
{"substituent": "benzyl", "molecule": "O=C(OCF)C(O)Cc1ccccc1", "product": "O=C(OCF)C([O-])Cc1ccccc1", "deprotonation_enthalpy_kj_per_mol": 1504}
{"substituent": "fluoro", "molecule": "O=C(OCF)C(O)F", "product": "O=C(OCF)C([O-])F", "deprotonation_enthalpy_kj_per_mol": 1440}
{"substituent": "ethyl", "molecule": "CCC(O)C(=O)OCF", "product": "CCC([O-])C(=O)OCF", "deprotonation_enthalpy_kj_per_mol": 1521}
{"substituent": "dimethylamino", "molecule": "CN(C)C(O)C(=O)OCF", "product": "CN(C)C([O-])C(=O)OCF", "deprotonation_enthalpy_kj_per_mol": 1502}